Reaction energies, calculated (gas phase, 298.15 K, from a machine-learned potential, ±0.03 eV):

reaction: reaction enthalpy (eV)
CC(C)CCCCc1ccccc1 + C → CCC(C)C + CCCc1ccccc1: 0.122
CC(C)CCCCc1ccccc1 + ClCl → CC(C)CCC(Cl)Cc1ccccc1 + Cl: -1.417